Reaction energies (calculated, gas phase, 298.15 K, machine-learned potential, ±0.6 kcal/mol):

reaction: ΔH (kcal/mol); ΔG (kcal/mol); log10 K
O=C(O)c1cc(=O)[nH]c(=O)[nH]1 + nitric acid, O[N+](=O)[O-] -> O=C(O)c1[nH]c(=O)[nH]c(=O)c1[N+](=O)[O-] + water, O: -15.8; -14.6; 10.7
C=CCC(=O)Nc1cccc(NC(C)=O)c1 + nitric acid, O[N+](=O)[O-] -> C=CCC(=O)Nc1cc(NC(C)=O)cc([N+](=O)[O-])c1 + water, O: -29.9; -28.4; 20.8
CC(=O)NCC(C)ON=O + methane, C -> CCNC(C)=O + CCON=O: 7.5; 4.7; -3.4
CN=C(C)S(C)=O + methane, C -> ethane, CC + CN=CS(C)=O: 7.9; 7.5; -5.5
C=CCC=CCN=[N+]=[N-] + methane, C -> 1-butene, C=CCC + C=CCN=[N+]=[N-]: 5.5; 3.0; -2.2